Conformers, calculated (gas phase, atoms numbered as in the SMILES, hydrogens last, from a machine-learned potential, ±0.1 kcal/mol)

CC[P@@](C)[C@@H]1[C@H](C(F)(F)CO)[C@@H](Sc2nnn[nH]2)[C@@H](C)C[C@H]1C:

conformer	shape	energy above the lowest (kcal/mol)
1	C1-C2-P3-C4 77°; C2-P3-C5-C6 -134°; C5-C6-C7-F8 -84°; C6-C7-C10-O11 61°; C7-C10-O11-H36 -85°; P3 on C5 equatorial; C7 on C6 axial; S13 on C12 axial; C20 on C19 equatorial; C23 on C22 equatorial; hydrogen bond O11-H···N15 1.93 Å	0.00
2	C1-C2-P3-C4 79°; C2-P3-C5-C6 104°; C5-C6-C7-F8 -56°; C6-C7-C10-O11 -57°; C7-C10-O11-H36 79°; P3 on C5 equatorial; C7 on C6 axial; S13 on C12 axial; C20 on C19 equatorial; C23 on C22 equatorial; hydrogen bond O11-H···N15 1.95 Å	2.18
3	C1-C2-P3-C4 68°; C2-P3-C5-C6 -149°; C5-C6-C7-F8 -157°; C6-C7-C10-O11 56°; C7-C10-O11-H36 52°; P3 on C5 equatorial; C7 on C6 axial; S13 on C12 axial; C20 on C19 equatorial; C23 on C22 equatorial	3.42
4	C1-C2-P3-C4 71°; C2-P3-C5-C6 103°; C5-C6-C7-F8 -48°; C6-C7-C10-O11 -45°; C7-C10-O11-H36 -63°; P3 on C5 equatorial; C7 on C6 axial; S13 on C12 axial; C20 on C19 equatorial; C23 on C22 equatorial	6.60
5	C1-C2-P3-C4 -34°; C2-P3-C5-C6 104°; C5-C6-C7-F8 -159°; C6-C7-C10-O11 37°; C7-C10-O11-H36 -85°; P3 on C5 equatorial; C7 on C6 axial; S13 on C12 axial; C20 on C19 equatorial; C23 on C22 equatorial	8.43

C#CCc1cccc(/C=C\CC)c1:

conformer	shape	energy above the lowest (kcal/mol)
1	C2-C3-C4-C5 -166°; C7-C8-C9-C10 144°; C9-C10-C11-C12 108°	0.00
2	C2-C3-C4-C5 -86°; C7-C8-C9-C10 141°; C9-C10-C11-C12 110°	0.86
3	C2-C3-C4-C5 -106°; C7-C8-C9-C10 -144°; C9-C10-C11-C12 139°	1.04
4	C2-C3-C4-C5 89°; C7-C8-C9-C10 142°; C9-C10-C11-C12 -136°	1.10
5	C2-C3-C4-C5 99°; C7-C8-C9-C10 -43°; C9-C10-C11-C12 -130°	1.15

CSc1cc(Cc2c(C(C)C)cnc3cc(Cl)ccc23)on1:

conformer	shape	energy above the lowest (kcal/mol)
1	C1-S2-C3-C4 -178°; C4-C5-C6-C7 2°; C5-C6-C7-C8 -90°; C7-C8-C9-C10 123°	0.00
2	C1-S2-C3-C4 -179°; C4-C5-C6-C7 9°; C5-C6-C7-C8 89°; C7-C8-C9-C10 102°	0.06
3	C1-S2-C3-C4 180°; C4-C5-C6-C7 -3°; C5-C6-C7-C8 -97°; C7-C8-C9-C10 96°	0.38
4	C1-S2-C3-C4 -180°; C4-C5-C6-C7 119°; C5-C6-C7-C8 94°; C7-C8-C9-C10 119°	0.68

C=C[C@@H](CF)N/C=C/[C@@H]1CO1:

conformer	shape	energy above the lowest (kcal/mol)
1	C1-C2-C3-C4 96°; C2-C3-C4-F5 177°; C2-C3-N6-C7 76°; C3-N6-C7-C8 -14°; C7-C8-C9-C10 68°	0.00
2	C1-C2-C3-C4 112°; C2-C3-C4-F5 178°; C2-C3-N6-C7 64°; C3-N6-C7-C8 148°; C7-C8-C9-C10 74°	0.84
3	C1-C2-C3-C4 -108°; C2-C3-C4-F5 -177°; C2-C3-N6-C7 81°; C3-N6-C7-C8 -18°; C7-C8-C9-C10 -36°	0.85
4	C1-C2-C3-C4 114°; C2-C3-C4-F5 65°; C2-C3-N6-C7 68°; C3-N6-C7-C8 13°; C7-C8-C9-C10 -33°	1.47
5	C1-C2-C3-C4 114°; C2-C3-C4-F5 59°; C2-C3-N6-C7 167°; C3-N6-C7-C8 -15°; C7-C8-C9-C10 69°	1.77

C=C[C@@H](CF)N/C=C/[C@H]1CO1:

conformer	shape	energy above the lowest (kcal/mol)
1	C1-C2-C3-C4 96°; C2-C3-C4-F5 176°; C2-C3-N6-C7 75°; C3-N6-C7-C8 -14°; C7-C8-C9-C10 156°	0.00
2	C1-C2-C3-C4 94°; C2-C3-C4-F5 177°; C2-C3-N6-C7 76°; C3-N6-C7-C8 -15°; C7-C8-C9-C10 -74°	0.91
3	C1-C2-C3-C4 -103°; C2-C3-C4-F5 -176°; C2-C3-N6-C7 72°; C3-N6-C7-C8 146°; C7-C8-C9-C10 -69°	1.88
4	C1-C2-C3-C4 114°; C2-C3-C4-F5 -72°; C2-C3-N6-C7 154°; C3-N6-C7-C8 13°; C7-C8-C9-C10 -69°	2.19
5	C1-C2-C3-C4 -137°; C2-C3-C4-F5 -64°; C2-C3-N6-C7 164°; C3-N6-C7-C8 -13°; C7-C8-C9-C10 -74°	2.20

C=C[C@@H](CF)N/C=C\[C@@H]1CO1:

conformer	shape	energy above the lowest (kcal/mol)
1	C1-C2-C3-C4 113°; C2-C3-C4-F5 179°; C2-C3-N6-C7 62°; C3-N6-C7-C8 154°; C7-C8-C9-C10 53°; hydrogen bond N6-H···O11 2.06 Å	0.00
2	C1-C2-C3-C4 -131°; C2-C3-C4-F5 -61°; C2-C3-N6-C7 163°; C3-N6-C7-C8 155°; C7-C8-C9-C10 57°; hydrogen bond N6-H···O11 2.05 Å	0.45
3	C1-C2-C3-C4 3°; C2-C3-C4-F5 -179°; C2-C3-N6-C7 -62°; C3-N6-C7-C8 -145°; C7-C8-C9-C10 60°; hydrogen bond N6-H···O11 2.03 Å	1.20
4	C1-C2-C3-C4 114°; C2-C3-C4-F5 -66°; C2-C3-N6-C7 59°; C3-N6-C7-C8 153°; C7-C8-C9-C10 54°; hydrogen bond N6-H···O11 2.03 Å	1.22
5	C1-C2-C3-C4 2°; C2-C3-C4-F5 -67°; C2-C3-N6-C7 162°; C3-N6-C7-C8 155°; C7-C8-C9-C10 56°; hydrogen bond N6-H···O11 2.06 Å	1.24